**Bonds broken and formed, calculated (isolated molecules, 298.15 K, bond dissociation enthalpies in kcal/mol, ±0.4 kcal/mol)**

CCC(C)O + OO (hydrogen peroxide) → CCC(O)CO + O (water)
Broken: C-H in CCC(C)O 102.1, O-O in OO (hydrogen peroxide) 50.1
Formed: C-O in CCC(O)CO 96.2, H-O in O (water) 118.6
ΔH = 152.2 - 214.8 = -62.6 kcal/mol